## Calculated reaction energies (isolated molecules, 298.15 K, from a machine-learned potential, ±3 kJ/mol)

{"reaction": "CCC(=O)C(=O)N(C)C + hydrogen cyanide, C#N → CCC(O)(C#N)C(=O)N(C)C", "type": "addition of hydrogen cyanide to the carbonyl group", "delta_h_kj_per_mol": -56.8, "delta_g_kj_per_mol": -5.1, "log10_k": 0.9}
{"reaction": "CCC(=O)C(=O)N(C)C + methylamine, CN → CCC(=NC)C(=O)N(C)C + water, O", "type": "imine formation with methylamine", "delta_h_kj_per_mol": -11.5, "delta_g_kj_per_mol": -5.0, "log10_k": 0.9}
{"reaction": "CCC(=O)C(=O)N(C)C + water, O → CCC(O)(O)C(=O)N(C)C", "type": "hydration of the carbonyl group", "delta_h_kj_per_mol": -35.8, "delta_g_kj_per_mol": 17.1, "log10_k": -3.0}
{"reaction": "CCC(=O)C(=O)N(C)C + methanol, CO → CCC(O)(OC)C(=O)N(C)C", "type": "addition of methanol to the carbonyl group", "delta_h_kj_per_mol": -54.0, "delta_g_kj_per_mol": 4.9, "log10_k": -0.9}